Geometry and vibrations (computed, gas phase, Å, at the energy minimum)

C[C@@H](c1cncnn1)N(C)C, C7H12N4

Vibrational wavenumbers, cm⁻¹: 37, 78, 101, 183, 234, 244, 258, 263, 315, 369, 380, 391, 445, 517, 575, 637, 664, 789, 806, 850, 939, 973, 1008, 1020, 1056, 1068, 1078, 1101, 1115, 1128, 1155, 1187, 1209, 1250, 1296, 1306, 1349, 1365, 1409, 1413, 1443, 1445, 1475, 1495, 1498, 1504, 1508, 1516, 1526, 1564, 1611, 2948, 2954, 2959, 3044, 3087, 3094, 3124, 3132, 3136, 3146, 3190, 3208
Zero-point energy: 121.8 kcal/mol
Entropy at 298.15 K (vibrations below 60 cm^-1 counted as 60): 422.7 J/(mol K)
Rotational constants (GHz): 2.322, 0.718, 0.681

23
C[C@@H](c1cncnn1)N(C)C
C 0.36 0.53 -1.93
H -1.27 -1.41 -2.31
H 0.47 -0.16 -2.76
H -1.78 -2.61 -1.13
C -0.47 -1.81 0.89
N 1.75 1.11 1.01
C -0.58 1.59 0.93
N 1.87 2.06 1.95
C 0.46 -0.18 -0.58
C -0.96 -1.95 -1.42
H 1.39 -0.75 -0.55
H -0.59 1.05 -2.02
H -1.35 -2.41 1.11
N -0.47 2.53 1.85
C 0.55 0.87 0.50
H 0.39 -2.49 0.79
N -0.70 -1.04 -0.32
C 0.78 2.71 2.31
H -1.55 1.37 0.53
H 1.17 1.27 -2.00
H -0.09 -2.57 -1.67
H -0.29 -1.15 1.74
H 0.92 3.47 3.07

CC(=O)Oc1ccc2ccoc2c1, C10H8O3

Vibrational wavenumbers, cm⁻¹: 23, 56, 84, 92, 186, 245, 305, 328, 354, 440, 457, 511, 589, 593, 596, 628, 692, 743, 768, 780, 800, 829, 866, 876, 903, 923, 958, 976, 1028, 1058, 1071, 1120, 1146, 1180, 1208, 1251, 1278, 1304, 1340, 1387, 1409, 1473, 1480, 1488, 1524, 1578, 1642, 1670, 1823, 3068, 3143, 3184, 3199, 3217, 3227, 3262, 3288
Zero-point energy: 99.6 kcal/mol
Entropy at 298.15 K (vibrations below 60 cm^-1 counted as 60): 432.9 J/(mol K)
Rotational constants (GHz): 2.511, 0.437, 0.399

21
CC(=O)Oc1ccc2ccoc2c1
C -0.93 -0.42 -3.81
H -1.20 -0.20 -4.82
C 0.15 -1.21 0.52
C -0.49 -1.55 -3.21
H 0.48 -1.70 1.43
O 2.02 0.72 1.92
H 0.40 -2.94 -0.72
C -0.31 -1.22 -1.82
H 0.23 2.68 3.53
C 0.97 1.04 2.40
C 0.11 -1.90 -0.68
C -0.67 0.12 -1.72
O -0.24 0.80 1.80
C -0.64 0.84 -0.53
H -0.92 1.88 -0.47
O -1.05 0.62 -2.93
H -0.32 -2.50 -3.70
C 0.76 1.75 3.70
C -0.22 0.13 0.58
H 1.72 1.95 4.16
H 0.15 1.13 4.36